**Geometry (computed, isolated molecules, Å, at the energy minimum)**

34
C17H11N3O3
C 2.530 2.671 -0.413
C -0.569 -0.136 0.137
H 2.353 3.727 -0.254
H -0.518 -2.783 -2.379
H 4.982 0.747 -1.291
O 0.021 3.517 0.407
N 3.742 2.321 -0.784
C 1.467 1.755 -0.216
C 3.028 0.020 -0.832
N -2.200 4.006 -0.328
O -2.970 4.962 1.471
H -1.369 -0.848 0.273
C -1.221 3.980 0.635
H -1.817 1.543 0.664
C -0.703 -3.233 -1.415
C -1.123 -4.361 1.098
C 0.032 -2.814 -0.317
C -0.826 1.239 0.363
O 1.018 -1.858 -0.494
H -2.614 -5.567 0.133
C -0.164 -3.366 0.941
H -2.233 -4.568 -2.097
H -1.283 -4.800 2.072
C 1.725 0.386 -0.434
H -1.323 4.781 2.715
C -1.658 -4.230 -1.247
C 0.675 -0.555 -0.250
H 3.267 -1.018 -1.008
C 0.168 2.156 0.189
C -1.724 4.573 1.741
C -1.871 -4.792 0.007
C 3.975 0.999 -0.987
N -3.229 4.564 0.125
H 0.431 -3.018 1.773

Structure: c1ccc(Oc2ccc(Oc3conn3)c3cnccc23)cc1

33
C16H13N3O
H -0.273 -3.917 4.048
N -0.789 -4.440 2.150
C -3.055 0.331 -1.339
C -0.821 1.143 -1.569
N -0.888 -4.089 0.866
C -0.324 -3.561 3.029
C -0.522 -2.869 0.475
O 0.027 2.215 -1.801
H 0.743 -0.317 -1.523
H -1.304 -3.359 -1.423
C -1.197 -1.210 -1.265
H -3.253 -1.786 -1.044
C -2.570 -0.962 -1.204
C 2.973 3.149 0.844
H 2.083 1.583 2.008
H -2.533 2.416 -1.598
C 2.880 3.849 -0.362
N 1.071 1.814 0.232
C -2.179 1.399 -1.511
C 1.006 2.489 -0.898
H 0.324 -2.696 -1.470
C 1.883 3.520 -1.255
C 0.069 -2.267 2.689
H 3.740 3.374 1.569
H 1.757 4.023 -2.201
C -0.324 -0.149 -1.471
H -4.119 0.516 -1.297
C -0.037 -1.904 1.368
C -0.657 -2.590 -1.003
C 2.051 2.151 1.087
H 3.579 4.638 -0.596
H 0.227 -0.912 1.022
H 0.434 -1.584 3.442

Structure: c1ccc(Oc2cccc(Cc3cccnn3)c2)nc1